## Computed deprotonation enthalpies (gas phase, 298.15 K, ±2 kJ/mol)

### CC(=O)OCOCN(C)C

ion formed	atom	deprotonation enthalpy (kJ/mol)
[CH2-]C(=O)OCOCN(C)C	C	1526.8

### CC(=O)OCOCOC(C)=O

ion formed	atom	deprotonation enthalpy (kJ/mol)
[CH2-]C(=O)OCOCOC(C)=O	C	1504.2

### CC(=O)OCOCS

ion formed	atom	deprotonation enthalpy (kJ/mol)
CC(=O)OCOC[S-]	S	1441.0
[CH2-]C(=O)OCOCS	C	1509.8

### CC(=O)OCOC[N+](=O)[O-]

ion formed	atom	deprotonation enthalpy (kJ/mol)
CC(=O)OCO[CH-][N+](=O)[O-]	C	1470.9
[CH2-]C(=O)OCOC[N+](=O)[O-]	C	1488.3

### CC(=O)OCOCc1ccc(F)cc1

ion formed	atom	deprotonation enthalpy (kJ/mol)
[CH2-]C(=O)OCOCc1ccc(F)cc1	C	1518.0

### CC(=O)OCOCc1ccccc1

ion formed	atom	deprotonation enthalpy (kJ/mol)
[CH2-]C(=O)OCOCc1ccccc1	C	1526.9